Proton affinities, calculated (gas phase, 298.15 K, ±2 kJ/mol)

**CC(=O)C(O)[SiH3]**

| ion formed | atom | proton affinity (kJ/mol) |
| --- | --- | --- |
| CC(=[OH+])C(O)[SiH3] | O | 845.2 |

**CC(=O)Oc1ccc(N)s1**

| ion formed | atom | proton affinity (kJ/mol) |
| --- | --- | --- |
| CC(=O)Oc1ccc([NH3+])s1 | N | 868.8 |
| CC(=[OH+])Oc1ccc(N)s1 | O | 844.0 |

**CN(C)c1cnc(C(=O)O)cn1**

| ion formed | atom | proton affinity (kJ/mol) |
| --- | --- | --- |
| CN(C)c1c[nH+]c(C(=O)O)cn1 | N | 926.0 |
| CN(C)c1cnc(C(=O)O)c[nH+]1 | N | 906.2 |
| CN(C)c1cnc(C(O)=[OH+])cn1 | O | 895.7 |
| C[NH+](C)c1cnc(C(=O)O)cn1 | N | 871.4 |
| CN(C)c1cnc(C(=O)[OH2+])cn1 | O | 806.0 |

**C=Cc1coc(Cl)n1**

| ion formed | atom | proton affinity (kJ/mol) |
| --- | --- | --- |
| C=Cc1coc(Cl)[nH+]1 | N | 871.8 |

**C#CCC(C=Cc1ccco1)OC=C**

| ion formed | atom | proton affinity (kJ/mol) |
| --- | --- | --- |
| C#CCC(C=Cc1ccco1)[OH+]C=C | O | 837.5 |

**O=C(c1ccccc1)c1cccc2nsnc12**

| ion formed | atom | proton affinity (kJ/mol) |
| --- | --- | --- |
| [OH+]=C(c1ccccc1)c1cccc2nsnc12 | O | 914.9 |
| O=C(c1ccccc1)c1cccc2ns[nH+]c12 | N | 901.5 |
| O=C(c1ccccc1)c1cccc2[nH+]snc12 | N | 858.2 |